Computed reaction enthalpies from bond strengths (gas phase, 298.15 K, bond dissociation enthalpies in kJ/mol, ±2 kJ/mol)

N#CC(N)(CS)CC(=O)O + Cl -> O=C(O)CCl + N#CC(N)CS: ΔH 60 kJ/mol
  broken: C-C in N#CC(N)(CS)CC(=O)O 292, Cl-H in Cl 431
  formed: C-Cl in O=C(O)CCl 317, C-H in N#CC(N)CS 346

Cc1cccc(OCC=O)c1 + Cl -> O=CCCl + Cc1cccc(O)c1: ΔH -7 kJ/mol
  broken: C-O in Cc1cccc(OCC=O)c1 238, Cl-H in Cl 431
  formed: C-Cl in O=CCCl 312, O-H in Cc1cccc(O)c1 364

O=[N+]([O-])c1csc(O)n1 + [H][H] -> O=[NH+][O-] + Oc1nccs1: ΔH -40 kJ/mol
  broken: N-C in O=[N+]([O-])c1csc(O)n1 299, H-H in [H][H] 435
  formed: N-H in O=[NH+][O-] 294, C-H in Oc1nccs1 480

N#Cc1ccc(-c2ccc(F)cc2)s1 + ClCl -> N#Cc1cc(Cl)c(-c2ccc(F)cc2)s1 + Cl: ΔH -109 kJ/mol
  broken: C-H in N#Cc1ccc(-c2ccc(F)cc2)s1 485, Cl-Cl in ClCl 242
  formed: C-Cl in N#Cc1cc(Cl)c(-c2ccc(F)cc2)s1 405, H-Cl in Cl 431